Enthalpies of isomers (computed, gas phase, 298.15 K):

**C12H16O (±0.01 eV)**

isomer	enthalpy above the lowest of these (eV)
C=CC/C=C/C=C\C=C/CC(C)=O	0.099
C=CC/C=C/C=C\C=C\CC(C)=O	0.059
C=CC/C=C/C=C/C=C\CC(C)=O	0.030
C=CC/C=C/C=C/C=C/CC(C)=O	0.000

**C5H4F6O2 (±0.01 eV)**

isomer	enthalpy above the lowest of these (eV)
C/C(=C/OC(F)(F)F)OC(F)(F)F	0.026
C/C(=C\OC(F)(F)F)OC(F)(F)F	0.000

**C6H12OSSi (±0.008 eV)**

isomer	enthalpy above the lowest of these (eV)
CS[C@H]1CC[C@H]([SiH3])C1=O	0.003
CS[C@H]1CC[C@@H]([SiH3])C1=O	0.000

**C8H13NO3 (±0.01 eV)**

isomer	enthalpy above the lowest of these (eV)
CC(=O)NC/C=C\COC(C)=O	0.030
CC(=O)NC/C=C/COC(C)=O	0.000

**C11H13NO2 (±0.01 eV)**

isomer	enthalpy above the lowest of these (eV)
O=C(CCc1ccccc1)/N=C\CO	0.047
O=C(CCc1ccccc1)/N=C/CO	0.000

**C6H7NO4 (±0.009 eV)**

isomer	enthalpy above the lowest of these (eV)
O=C[C@H]1CC[C@@H]([N+](=O)[O-])C1=O	0.006
O=C[C@H]1CC[C@H]([N+](=O)[O-])C1=O	0.000

**C15H11BrN4O2 (±0.014 eV)**

isomer	enthalpy above the lowest of these (eV)
N#C[C@H]1C[C@@H]1Oc1c(Br)cccc1NC(=O)c1ccnnc1	0.072
N#C[C@H]1C[C@H]1Oc1c(Br)cccc1NC(=O)c1ccnnc1	0.000

**C12H20F3N3O2S (±0.04 eV)**

isomer	enthalpy above the lowest of these (eV)
C[C@H]1[C@H](C[C@H]2CNCSC2)N[C@H]2[C@@H](OC(F)(F)F)N[C@@]12O	1.290
O=C(N[C@H]1NCC[C@H](OC(F)(F)F)N1)[C@@H]1CCCSCC1	0.000